Bond strengths (computed, isolated molecules, 298.15 K, some bonds left out, ±0.5 kcal/mol):

**NC(=O)COC(=O)NCBr**

| bond | radicals formed | bond dissociation enthalpy (kcal/mol) |
| --- | --- | --- |
| C-N | [NH2] (amino radical) + O=[C]COC(=O)NCBr | 100.8 |
| C-C | N[C]=O + [CH2]OC(=O)NCBr | 86.3 |
| C-O | [CH2]C(N)=O + [O]C(=O)NCBr | 86.8 |
| C-O | NC(=O)C[O] + O=[C]NCBr | 99.4 |
| C-N | NC(=O)CO[C]=O + [NH]CBr | 102.7 |
| C-N | [NH]C(=O)OCC(N)=O + [CH2]Br | 96.9 |
| C-Br | [CH2]NC(=O)OCC(N)=O + [Br] (bromine atom) | 65.2 |
| N-H | [NH]C(=O)COC(=O)NCBr + [H] (hydrogen atom) | 115.2 |
| C-H | NC(=O)[CH]OC(=O)NCBr + [H] (hydrogen atom) | 93.9 |
| N-H | NC(=O)COC(=O)[N]CBr + [H] (hydrogen atom) | 109.7 |
| C-H | NC(=O)COC(=O)N[CH]Br + [H] (hydrogen atom) | 97.2 |

**CC(=O)Nc1csc(S)n1**

| bond | radicals formed | bond dissociation enthalpy (kcal/mol) |
| --- | --- | --- |
| C-C | [CH3] (methyl radical) + O=[C]Nc1csc(S)n1 | 89.5 |
| C-N | C[C]=O (acetyl radical) + [NH]c1csc(S)n1 | 82.1 |
| C-N | CC([NH])=O + Sc1n[c]cs1 | 115.2 |
| C-S | CC(=O)Nc1cs[c]n1 + [SH] (sulfanyl radical) | 87.4 |
| C-H | [CH2]C(=O)Nc1csc(S)n1 + [H] (hydrogen atom) | 97.8 |
| N-H | CC(=O)[N]c1csc(S)n1 + [H] (hydrogen atom) | 96.9 |
| C-H | CC(=O)Nc1[c]sc(S)n1 + [H] (hydrogen atom) | 119.9 |
| S-H | CC(=O)Nc1csc([S])n1 + [H] (hydrogen atom) | 77.0 |

**NCC(C=O)C[SiH3]**

| bond | radicals formed | bond dissociation enthalpy (kcal/mol) |
| --- | --- | --- |
| C-N | [NH2] (amino radical) + [CH2]C(C=O)C[SiH3] | 87.7 |
| C-C | [CH2]N + O=C[CH]C[SiH3] | 70.2 |
| C-C | NC[CH]C[SiH3] + [CH]=O (formyl radical) | 81.5 |
| C-C | NC[CH]C=O + [CH2][SiH3] | 78.4 |
| C-Si | [CH2]C(C=O)CN + [SiH3] | 85.9 |
| N-H | [NH]CC(C=O)C[SiH3] + [H] (hydrogen atom) | 100.6 |
| C-H | N[CH]C(C=O)C[SiH3] + [H] (hydrogen atom) | 91.9 |
| C-H | NC[C](C=O)C[SiH3] + [H] (hydrogen atom) | 85.6 |
| C-H | NCC([C]=O)C[SiH3] + [H] (hydrogen atom) | 89.8 |
| C-H | NCC([CH][SiH3])C=O + [H] (hydrogen atom) | 96.1 |
| Si-H | NCC(C=O)C[SiH2] + [H] (hydrogen atom) | 92.5 |

**O=C1CCC(Br)N1**

| bond | radicals formed | bond dissociation enthalpy (kcal/mol) |
| --- | --- | --- |
| C-Br | O=C1CC[CH]N1 + [Br] (bromine atom) | 67.1 |
| C-H | O=C1[CH]CC(Br)N1 + [H] (hydrogen atom) | 96.1 |
| C-H | O=C1C[CH]C(Br)N1 + [H] (hydrogen atom) | 96.5 |
| C-H | O=C1CC[C](Br)N1 + [H] (hydrogen atom) | 95.7 |
| N-H | O=C1CCC(Br)[N]1 + [H] (hydrogen atom) | 110.8 |

**O=C(O)Cc1ccc(S)o1**

| bond | radicals formed | bond dissociation enthalpy (kcal/mol) |
| --- | --- | --- |
| C-O | O=[C]Cc1ccc(S)o1 + [OH] (hydroxyl radical) | 109.0 |
| C-C | O=[C]O + [CH2]c1ccc(S)o1 | 75.4 |
| C-C | [CH2]C(=O)O + Sc1cc[c]o1 | 106.4 |
| C-S | O=C(O)Cc1cc[c]o1 + [SH] (sulfanyl radical) | 95.2 |
| O-H | [O]C(=O)Cc1ccc(S)o1 + [H] (hydrogen atom) | 109.6 |
| C-H | O=C(O)[CH]c1ccc(S)o1 + [H] (hydrogen atom) | 79.2 |
| C-H | O=C(O)Cc1[c]cc(S)o1 + [H] (hydrogen atom) | 119.8 |
| C-H | O=C(O)Cc1c[c]c(S)o1 + [H] (hydrogen atom) | 120.4 |
| S-H | O=C(O)Cc1ccc([S])o1 + [H] (hydrogen atom) | 72.7 |

**COCCCC(F)(F)F**

| bond | radicals formed | bond dissociation enthalpy (kcal/mol) |
| --- | --- | --- |
| C-O | [CH3] (methyl radical) + [O]CCCC(F)(F)F | 84.5 |
| C-O | C[O] (methoxy radical) + [CH2]CCC(F)(F)F | 86.6 |
| C-C | [CH2]OC + [CH2]CC(F)(F)F | 88.0 |
| C-C | [CH2]COC + [CH2]C(F)(F)F | 94.3 |
| C-C | [CH2]CCOC + F[C](F)F | 102.3 |
| C-F | COCCC[C](F)F + [F] (fluorine atom) | 128.0 |
| C-H | [CH2]OCCCC(F)(F)F + [H] (hydrogen atom) | 96.6 |
| C-H | CO[CH]CCC(F)(F)F + [H] (hydrogen atom) | 95.3 |
| C-H | COC[CH]CC(F)(F)F + [H] (hydrogen atom) | 100.8 |
| C-H | COCC[CH]C(F)(F)F + [H] (hydrogen atom) | 102.3 |

**O=C(CCl)OO**

| bond | radicals formed | bond dissociation enthalpy (kcal/mol) |
| --- | --- | --- |
| C-Cl | [CH2]C(=O)OO + [Cl] (chlorine atom) | 74.5 |
| C-O | O=[C]CCl + [O]O | 79.0 |
| O-O | [O]C(=O)CCl + [OH] (hydroxyl radical) | 44.8 |
| C-H | O=C([CH]Cl)OO + [H] (hydrogen atom) | 91.0 |
| O-H | [O]OC(=O)CCl + [H] (hydrogen atom) | 96.2 |

**CNc1nc([Si](C)(C)COC)cc2cc(C(=O)O)ccc12**

| bond | radicals formed | bond dissociation enthalpy (kcal/mol) |
| --- | --- | --- |
| C-N | [CH3] (methyl radical) + COC[Si](C)(C)c1cc2cc(C(=O)O)ccc2c([NH])n1 | 74.2 |
| C-N | C[NH] + COC[Si](C)(C)c1cc2cc(C(=O)O)ccc2[c]n1 | 100.6 |
| C-Si | CNc1n[c]cc2cc(C(=O)O)ccc12 + COC[Si](C)C | 99.2 |
| C-Si | CNc1nc([Si](C)COC)cc2cc(C(=O)O)ccc12 + [CH3] (methyl radical) | 91.9 |
| C-Si | CNc1nc([Si](C)C)cc2cc(C(=O)O)ccc12 + [CH2]OC | 82.4 |
| C-O | [CH2][Si](C)(C)c1cc2cc(C(=O)O)ccc2c(NC)n1 + C[O] (methoxy radical) | 79.4 |
| C-O | CNc1nc([Si](C)(C)C[O])cc2cc(C(=O)O)ccc12 + [CH3] (methyl radical) | 74.0 |
| C-C | CNc1nc([Si](C)(C)COC)cc2c[c]ccc12 + O=[C]O | 106.5 |
| C-O | CNc1nc([Si](C)(C)COC)cc2cc([C]=O)ccc12 + [OH] (hydroxyl radical) | 109.4 |
| C-H | [CH2]Nc1nc([Si](C)(C)COC)cc2cc(C(=O)O)ccc12 + [H] (hydrogen atom) | 91.9 |
| N-H | C[N]c1nc([Si](C)(C)COC)cc2cc(C(=O)O)ccc12 + [H] (hydrogen atom) | 90.6 |
| C-H | [CH2][Si](C)(COC)c1cc2cc(C(=O)O)ccc2c(NC)n1 + [H] (hydrogen atom) | 101.6 |
| C-H | CNc1nc([Si](C)(C)[CH]OC)cc2cc(C(=O)O)ccc12 + [H] (hydrogen atom) | 90.0 |
| C-H | [CH2]OC[Si](C)(C)c1cc2cc(C(=O)O)ccc2c(NC)n1 + [H] (hydrogen atom) | 96.0 |
| C-H | CNc1nc([Si](C)(C)COC)[c]c2cc(C(=O)O)ccc12 + [H] (hydrogen atom) | 113.8 |
| C-H | CNc1nc([Si](C)(C)COC)cc2[c]c(C(=O)O)ccc12 + [H] (hydrogen atom) | 114.3 |
| O-H | CNc1nc([Si](C)(C)COC)cc2cc(C([O])=O)ccc12 + [H] (hydrogen atom) | 109.5 |
| C-H | CNc1nc([Si](C)(C)COC)cc2cc(C(=O)O)[c]cc12 + [H] (hydrogen atom) | 114.2 |
| C-H | CNc1nc([Si](C)(C)COC)cc2cc(C(=O)O)c[c]c12 + [H] (hydrogen atom) | 111.1 |